Electron affinities of radicals (calculated, gas phase, 298.15 K, machine-learned potential, ±3 kJ/mol)

radical	anion	electron affinity (kJ/mol)
C=CCC(=N[O])c1ccc(OC)o1	C=CCC(=N[O-])c1ccc(OC)o1	179.6
C=C[CH]C(=O)CC(=O)C1NC2CCSCC2CS1	C=C[CH-]C(=O)CC(=O)C1NC2CCSCC2CS1	234.6
C=CCC(=O)[CH]C(=O)C1NC2CCSCC2CS1	C=CCC(=O)[CH-]C(=O)C1NC2CCSCC2CS1	308.3
C=CCC(=O)CC(=O)[C]1NC2CCSCC2CS1	C=CCC(=O)CC(=O)[C-]1NC2CCSCC2CS1	197.0
C=C[CH]C(=O)NC(Sc1cccc(C#N)c1)c1nc(Cl)ns1	C=C[CH-]C(=O)NC(Sc1cccc(C#N)c1)c1nc(Cl)ns1	242.2
C=CCC(=O)[N]C(Sc1cccc(C#N)c1)c1nc(Cl)ns1	C=CCC(=O)[N-]C(Sc1cccc(C#N)c1)c1nc(Cl)ns1	384.3
C=C[CH]C(=O)OC(=O)c1nnc(N)c(Br)c1[N+](=O)[O-]	C=C[CH-]C(=O)OC(=O)c1nnc(N)c(Br)c1[N+](=O)[O-]	250.7
C=CCC(=O)OC(=O)c1nnc([NH])c(Br)c1[N+](=O)[O-]	C=CCC(=O)OC(=O)c1nnc([NH-])c(Br)c1[N+](=O)[O-]	379.0
C=C[CH]C(=O)c1ccncc1C(=O)OC	C=C[CH-]C(=O)c1ccncc1C(=O)OC	239.3
C=CCC(C)(C)C1CCC([S])(P(C)CCO)CN1	C=CCC(C)(C)C1CCC([S-])(P(C)CCO)CN1	270.5